Calculated enthalpies of isomers of C6H6FN3O (isolated molecules, 298.15 K, from a machine-learned potential, ±0.02 eV):

isomer,enthalpy above the lowest of these (eV)
CC(=O)Nc1ncc(F)cn1,0.177
CC(=O)Nc1cnc(F)cn1,0.104
CC(=O)Nc1cnc(F)nc1,0.073
NC(=O)c1ccnc(CF)n1,0.000